**Calculated reaction enthalpies from bond strengths (gas phase, 298.15 K, bond dissociation enthalpies in kcal/mol, ±0.5 kcal/mol)**

CS(=O)(=O)c1coc(Br)n1 + CCl -> CBr + CS(=O)(=O)c1coc(Cl)n1
Broken: Br-C in CS(=O)(=O)c1coc(Br)n1 82.0, C-Cl in CCl 83.6
Formed: Br-C in CBr 70.2, C-Cl in CS(=O)(=O)c1coc(Cl)n1 99.7
ΔH = 165.6 - 169.9 = -4.3 kcal/mol